## Calculated bonds broken and formed (isolated molecules, 298.15 K, bond dissociation enthalpies in kcal/mol, machine-learned potential, ±0.5 kcal/mol)

CC(=O)Nc1ccc2nc(CO)[nH]c2c1 + N (ammonia) → CN (methylamine) + O=CNc1ccc2nc(CO)[nH]c2c1; broken C-C in CC(=O)Nc1ccc2nc(CO)[nH]c2c1 87.9, N-H in N (ammonia) 107.2; formed C-N in CN (methylamine) 84.2, C-H in O=CNc1ccc2nc(CO)[nH]c2c1 94.0; ΔH 195.1 - 178.2 = 16.9 kcal/mol

COC=CC[SiH3] + C (methane) → CC (ethane) + OC=CC[SiH3]; broken C-O in COC=CC[SiH3] 57.6, C-H in C (methane) 104.7; formed C-C in CC (ethane) 90.0, O-H in OC=CC[SiH3] 79.7; ΔH 162.3 - 169.7 = -7.4 kcal/mol